Electron affinities of radicals (computed, gas phase, 298.15 K, machine-learned potential, ±0.5 kcal/mol):

radical: anion, electron affinity (kcal/mol)
CSCCC(C)[N]C(C)=O: CSCCC(C)[N-]C(C)=O, 66.4
[CH2]C(=O)NC(C)CCSC: [CH2-]C(=O)NC(C)CCSC, 37.6